## Calculated bonds broken and formed (gas phase, 298.15 K, bond dissociation enthalpies in kJ/mol, from a machine-learned potential, ±2 kJ/mol)

CN(C=CF)CCCl + S -> FC=CS + CNCCCl; broken C-N in CN(C=CF)CCCl 393.5, S-H in S 380.5; formed C-S in FC=CS 375.9, N-H in CNCCCl 396.9; ΔH 774.0 - 772.8 = 1.2 kJ/mol